Bonds broken and formed, calculated (gas phase, 298.15 K, bond dissociation enthalpies in kJ/mol, ±1.9 kJ/mol):

CS(=O)CCC(F)(F)F + [H][H] -> FC(F)F + CCS(C)=O: ΔH -15.9 kJ/mol
  broken: C-C in CS(=O)CCC(F)(F)F 414.6, H-H in [H][H] 435.4
  formed: C-H in FC(F)F 446.1, C-H in CCS(C)=O 419.8

FCN1CCN=N1 + [H][H] -> F + CN1CCN=N1: ΔH -67.1 kJ/mol
  broken: F-C in FCN1CCN=N1 457.9, H-H in [H][H] 435.4
  formed: F-H in F 570.3, C-H in CN1CCN=N1 390.1